Conformers (calculated, gas phase, atoms numbered as in the SMILES, hydrogens last, from a machine-learned potential, ±0.1 kcal/mol)

**CO/C(CCl)=N/C[SiH3]**

conformer  shape                                                     ΔE (kcal/mol)
1          C1-O2-C3-C4 178°; O2-C3-C4-Cl5 -98°; C3-N6-C7-Si8 96°     0.00
2          C1-O2-C3-C4 178°; O2-C3-C4-Cl5 -104°; C3-N6-C7-Si8 -114°  0.05
3          C1-O2-C3-C4 -180°; O2-C3-C4-Cl5 0°; C3-N6-C7-Si8 96°      2.61

18
CO/C(CCl)=N/C[SiH3] conformer 1, 0.00 kcal/mol
C 0.82 -1.68 2.08
O 1.49 -0.67 1.33
C 0.70 0.09 0.54
C 1.51 1.14 -0.15
Cl 1.39 2.70 0.72
N -0.55 -0.12 0.46
C -1.36 0.72 -0.40
Si -1.57 -0.12 -2.07
H 1.60 -2.17 2.66
H 0.32 -2.38 1.42
H 0.08 -1.23 2.74
H 2.56 0.86 -0.17
H 1.15 1.31 -1.16
H -2.34 0.82 0.06
H -0.97 1.74 -0.52
H -2.45 0.69 -2.94
H -0.24 -0.24 -2.71
H -2.14 -1.46 -1.89

18
CO/C(CCl)=N/C[SiH3] conformer 2, 0.05 kcal/mol
C 1.50 1.96 1.18
O 0.36 1.27 1.69
C -0.32 0.53 0.79
C -1.46 -0.18 1.47
Cl -1.07 -1.91 1.71
N 0.01 0.50 -0.43
C -0.69 -0.35 -1.36
Si 0.50 -1.68 -1.97
H 2.20 1.26 0.75
H 1.93 2.47 2.03
H 1.19 2.68 0.42
H -1.64 0.25 2.44
H -2.36 -0.14 0.86
H -1.60 -0.82 -0.96
H -0.98 0.25 -2.22
H -0.21 -2.58 -2.90
H 1.62 -1.04 -2.68
H 1.01 -2.46 -0.83

18
CO/C(CCl)=N/C[SiH3] conformer 3, 2.61 kcal/mol
C 1.01 -0.95 -2.40
O 0.28 0.23 -2.07
C 0.17 0.48 -0.76
C -0.61 1.74 -0.45
Cl -1.22 2.62 -1.86
N 0.70 -0.28 0.11
C 0.53 0.01 1.52
Si -0.91 -1.01 2.19
H 0.54 -1.83 -1.95
H 0.98 -1.01 -3.48
H 2.03 -0.88 -2.04
H -1.47 1.48 0.17
H 0.02 2.43 0.11
H 0.38 1.07 1.76
H 1.44 -0.29 2.04
H -0.63 -2.44 2.00
H -1.10 -0.73 3.63
H -2.14 -0.65 1.46

**CC#C/C=C/N(C)Cc1cccs1**

conformer  shape                                                 ΔE (kcal/mol)
1          C4-C5-N6-C7 -8°; C5-N6-C8-C9 84°; N6-C8-C9-C10 118°   0.00
2          C4-C5-N6-C7 -7°; C5-N6-C8-C9 83°; N6-C8-C9-C10 -38°   0.45
3          C4-C5-N6-C7 -7°; C5-N6-C8-C9 83°; N6-C8-C9-C10 -38°   0.46
4          C4-C5-N6-C7 7°; C5-N6-C8-C9 -82°; N6-C8-C9-C10 32°    0.49
5          C4-C5-N6-C7 -8°; C5-N6-C8-C9 -148°; N6-C8-C9-C10 34°  1.13

**C=CC/C=C/C(=O)OCNC(C)=O**

conformer  shape                                                                                      ΔE (kcal/mol)
1          C1-C2-C3-C4 -116°; C2-C3-C4-C5 12°; C4-C5-C6-O7 3°; C5-C6-O8-C9 178°; C6-O8-C9-N10 69°     0.00
2          C1-C2-C3-C4 -116°; C2-C3-C4-C5 8°; C4-C5-C6-O7 -1°; C5-C6-O8-C9 178°; C6-O8-C9-N10 68°     0.00
3          C1-C2-C3-C4 117°; C2-C3-C4-C5 120°; C4-C5-C6-O7 2°; C5-C6-O8-C9 179°; C6-O8-C9-N10 69°     0.15
4          C1-C2-C3-C4 -117°; C2-C3-C4-C5 10°; C4-C5-C6-O7 -178°; C5-C6-O8-C9 179°; C6-O8-C9-N10 69°  0.30
5          C1-C2-C3-C4 116°; C2-C3-C4-C5 -6°; C4-C5-C6-O7 -175°; C5-C6-O8-C9 180°; C6-O8-C9-N10 69°   0.34

**C[P@@](CC(=O)Nc1ccc(N)cc1)c1cccc([N+](=O)[O-])c1**

conformer  shape                                                                                          ΔE (kcal/mol)
1          C1-P2-C3-C4 56°; P2-C3-C4-O5 -80°; C3-C4-N6-C7 -159°; C4-N6-C7-C8 -26°; C9-C10-N11-H31 26°     0.00
2          C1-P2-C3-C4 53°; P2-C3-C4-O5 -82°; C3-C4-N6-C7 -163°; C4-N6-C7-C8 -22°; C9-C10-N11-H31 -156°   1.01
3          C1-P2-C3-C4 143°; P2-C3-C4-O5 68°; C3-C4-N6-C7 156°; C4-N6-C7-C8 18°; C9-C10-N11-H31 -27°      3.04
4          C1-P2-C3-C4 159°; P2-C3-C4-O5 72°; C3-C4-N6-C7 165°; C4-N6-C7-C8 -160°; C9-C10-N11-H31 -28°    3.21
5          C1-P2-C3-C4 -71°; P2-C3-C4-O5 132°; C3-C4-N6-C7 -179°; C4-N6-C7-C8 -172°; C9-C10-N11-H31 -28°  4.54

**OB(O)[C@@]1(O)CCCc2ocnc2C1**

conformer  shape                                                                                                                                        ΔE (kcal/mol)
1          H15-O1-B2-O3 0°; O1-B2-O3-H16 -179°; O1-B2-C4-O5 -178°; B2-C4-O5-H17 -162°; hydrogen bond O3-H···O5 2.09 Å                                   0.00
2          H15-O1-B2-O3 -179°; O1-B2-O3-H16 1°; O1-B2-C4-O5 -12°; B2-C4-O5-H17 -93°; hydrogen bond O1-H···O5 2.10 Å                                     3.15
3          H15-O1-B2-O3 175°; O1-B2-O3-H16 -177°; O1-B2-C4-O5 154°; B2-C4-O5-H17 -74°; hydrogen bond O1-H···N12 2.25 Å; hydrogen bond O3-H···O5 2.27 Å  4.56
4          H15-O1-B2-O3 0°; O1-B2-O3-H16 -2°; O1-B2-C4-O5 71°; B2-C4-O5-H17 -63°                                                                        7.33

**O=C(O)C/C=C/C=C/C=C\[N+](=O)[O-]**

conformer  shape                                                                                        ΔE (kcal/mol)
1          O1-C2-O3-H14 0°; O1-C2-C4-C5 14°; C2-C4-C5-C6 133°; C5-C6-C7-C8 -179°; C7-C8-C9-C10 -179°    0.00
2          O1-C2-O3-H14 0°; O1-C2-C4-C5 -12°; C2-C4-C5-C6 -130°; C5-C6-C7-C8 -179°; C7-C8-C9-C10 -178°  0.03
3          O1-C2-O3-H14 1°; O1-C2-C4-C5 23°; C2-C4-C5-C6 7°; C5-C6-C7-C8 -178°; C7-C8-C9-C10 -179°      1.77
4          O1-C2-O3-H14 0°; O1-C2-C4-C5 11°; C2-C4-C5-C6 128°; C5-C6-C7-C8 20°; C7-C8-C9-C10 178°       3.48
5          O1-C2-O3-H14 -1°; O1-C2-C4-C5 122°; C2-C4-C5-C6 -117°; C5-C6-C7-C8 -25°; C7-C8-C9-C10 -178°  3.55